Relaxed molecules: computed positions (Å); atoms in the order of the SMILES, hydrogens last

atom x y z
O1 4.399 -2.424 0.314
C2 3.931 -1.161 0.772
C3 2.446 -1.139 0.919
C4 1.651 -0.291 0.250
C5 0.210 -0.273 0.368
C6 -0.582 0.584 -0.306
C7 -2.023 0.585 -0.185
C8 -2.813 1.435 -0.849
C9 -4.296 1.432 -0.722
F10 -4.885 1.219 -1.909
F11 -4.745 0.496 0.116
F12 -4.747 2.615 -0.280
H13 3.943 -2.622 -0.508
H14 4.416 -1.011 1.735
H15 4.251 -0.357 0.105
H16 2.010 -1.876 1.586
H17 2.100 0.434 -0.423
H18 -0.245 -0.998 1.036
H19 -0.134 1.314 -0.972
H20 -2.469 -0.145 0.479
H21 -2.418 2.182 -1.524

Bonds of each atom but hydrogen, with their lengths:
O1: C2 1.423, H13 0.961
C2: O1 1.423, C3 1.492, H14 1.089, H15 1.093
C3: C2 1.492, C4 1.341, H16 1.085
C4: C3 1.341, C5 1.446, H17 1.086
C5: C4 1.446, C6 1.348, H18 1.086
C6: C5 1.348, C7 1.446, H19 1.085
C7: C6 1.446, C8 1.337, H20 1.083
C8: C7 1.337, C9 1.488, H21 1.082
C9: C8 1.488, F10 1.342, F11 1.334, F12 1.341
F10: C9 1.342
F11: C9 1.334
F12: C9 1.341

Double bonds: C3=C4, C5=C6, C7=C8

SMILES: OC/C=C/C=C/C=C/C(F)(F)F


atom x y z
C1 1.949 2.268 0.035
C2 0.856 2.063 0.497
C3 -0.470 1.748 1.018
C4 -0.955 0.415 0.482
O5 -2.042 0.252 -0.015
C6 -0.021 -0.775 0.726
O7 0.380 -0.968 1.852
C8 0.336 -1.661 -0.414
C9 -0.652 -2.023 -1.441
O10 0.331 -1.027 -1.692
H11 2.912 2.464 -0.366
H12 -0.428 1.670 2.106
H13 -1.202 2.506 0.746
H14 1.169 -2.324 -0.212
H15 -1.663 -1.654 -1.353
H16 -0.500 -2.956 -1.968

Bonds of each atom but hydrogen, with their lengths:
C1: C2 1.204, H11 1.061
C2: C1 1.204, C3 1.459
C3: C2 1.459, C4 1.516, H12 1.092, H13 1.088
C4: C3 1.516, O5 1.206, C6 1.532
O5: C4 1.206
C6: C4 1.532, O7 1.211, C8 1.487
O7: C6 1.211
C8: C6 1.487, C9 1.470, O10 1.427, H14 1.084
C9: C8 1.470, O10 1.422, H15 1.080, H16 1.082
O10: C8 1.427, C9 1.422

Double bonds: C4=O5, C6=O7
Triple bond: C1#C2

SMILES: C#CCC(=O)C(=O)[C@H]1CO1


atom x y z
S1 2.561 0.781 2.394
C2 1.169 0.514 1.383
C3 -0.003 -0.136 1.467
C4 -0.438 0.280 0.074
C5 -0.601 -0.828 -0.919
C6 -1.469 -0.690 -2.086
O7 -1.884 -1.456 -0.951
C8 0.926 1.040 -0.014
H9 2.122 0.070 3.439
H10 -0.474 -0.736 2.230
H11 -1.313 0.932 0.041
H12 0.231 -1.525 -0.977
H13 -1.269 -1.269 -2.978
H14 -2.010 0.238 -2.230
H15 1.608 0.664 -0.778
H16 0.843 2.121 -0.099

Bonds of each atom but hydrogen, with their lengths:
S1: C2 1.741, H9 1.338
C2: S1 1.741, C3 1.343, C8 1.512
C3: C2 1.343, C4 1.517, H10 1.079
C4: C3 1.517, C5 1.497, C8 1.564, H11 1.092
C5: C4 1.497, C6 1.461, O7 1.429, H12 1.087
C6: C5 1.461, O7 1.431, H13 1.082, H14 1.084
O7: C5 1.429, C6 1.431
C8: C2 1.512, C4 1.564, H15 1.091, H16 1.088

Double bond: C2=C3

SMILES: SC1=C[C@H]([C@@H]2CO2)C1